Computed reaction enthalpies from bond strengths (isolated molecules, 298.15 K, bond dissociation enthalpies in kJ/mol, ±3 kJ/mol)

O=C(NCC(c1nsc(B(O)O)n1)[N+](=O)[O-])NC(=O)c1nnns1 + Cl -> OB(O)c1nc(Cl)ns1 + O=C(NCC[N+](=O)[O-])NC(=O)c1nnns1
Broken: C-C in O=C(NCC(c1nsc(B(O)O)n1)[N+](=O)[O-])NC(=O)c1nnns1 429.0, Cl-H in Cl 431.1
Formed: C-Cl in OB(O)c1nc(Cl)ns1 401.1, C-H in O=C(NCC[N+](=O)[O-])NC(=O)c1nnns1 415.6
ΔH = 860.1 - 816.7 = 43.4 kJ/mol